Electron affinities of radicals, calculated (gas phase, 298.15 K, ±0.019 eV)

radical,anion,electron affinity (eV)
CC([O])=CC(F)F,CC([O-])=CC(F)F,2.573